Conformers, calculated (isolated molecules, atoms numbered as in the SMILES, hydrogens last, ±0.1 kcal/mol)

**CCC[Si@](C)(CCl)[C@H]1NC[C@@H](/N=N/c2nnsn2)C[C@H]1P(C)C**

conformer: shape | energy above the lowest (kcal/mol)
- 1: C1-C2-C3-Si4 173°; C2-C3-Si4-C5 -46°; C3-Si4-C6-Cl7 178°; C3-Si4-C8-N9 -100°; C10-C11-N12-N13 -121°; Si4 on C8 axial; N12 on C11 equatorial; P21 on C20 equatorial | 0.00
- 2: C1-C2-C3-Si4 175°; C2-C3-Si4-C5 -45°; C3-Si4-C6-Cl7 177°; C3-Si4-C8-N9 -98°; C10-C11-N12-N13 -134°; Si4 on C8 axial; N12 on C11 equatorial; P21 on C20 equatorial | 0.22
- 3: C1-C2-C3-Si4 -179°; C2-C3-Si4-C5 65°; C3-Si4-C6-Cl7 -52°; C3-Si4-C8-N9 147°; C10-C11-N12-N13 -125°; Si4 on C8 axial; N12 on C11 equatorial; P21 on C20 equatorial | 0.45
- 4: C1-C2-C3-Si4 -88°; C2-C3-Si4-C5 49°; C3-Si4-C6-Cl7 176°; C3-Si4-C8-N9 -94°; C10-C11-N12-N13 -132°; Si4 on C8 axial; N12 on C11 equatorial; P21 on C20 equatorial | 1.52
- 5: C1-C2-C3-Si4 -176°; C2-C3-Si4-C5 174°; C3-Si4-C6-Cl7 53°; C3-Si4-C8-N9 152°; C10-C11-N12-N13 -120°; Si4 on C8 axial; N12 on C11 equatorial; P21 on C20 equatorial | 1.90

**C#CN1C[C@H]([C@H](O)[C@]2(C(=O)O)CS2)[C@](C#C)(OCC)C1**

- 1: C4-C5-C6-O7 -71°; C5-C6-O7-H26 -56°; C5-C6-C8-C9 173°; C6-C8-C9-O10 -133°; C8-C9-O11-H27 -179°; hydrogen bond O7-H···O17 1.85 Å | 0.00
- 2: C4-C5-C6-O7 -172°; C5-C6-O7-H26 -26°; C5-C6-C8-C9 -78°; C6-C8-C9-O10 -29°; C8-C9-O11-H27 -7° | 0.53
- 3: C4-C5-C6-O7 63°; C5-C6-O7-H26 177°; C5-C6-C8-C9 54°; C6-C8-C9-O10 -140°; C8-C9-O11-H27 -177° | 0.82
- 4: C4-C5-C6-O7 -52°; C5-C6-O7-H26 -49°; C5-C6-C8-C9 -60°; C6-C8-C9-O10 169°; C8-C9-O11-H27 -177°; hydrogen bond O7-H···O17 1.96 Å | 1.10
- 5: C4-C5-C6-O7 -173°; C5-C6-O7-H26 -57°; C5-C6-C8-C9 -74°; C6-C8-C9-O10 144°; C8-C9-O11-H27 -178° | 2.03

**C#CN1C[C@H]([C@H](O)[C@@]2(C(=O)O)CS2)[C@](C#C)(OCC)C1**

- 1: C4-C5-C6-O7 168°; C5-C6-O7-H26 54°; C5-C6-C8-C9 50°; C6-C8-C9-O10 -33°; C8-C9-O11-H27 176°; hydrogen bond O7-H···O17 1.94 Å | 0.00
- 2: C4-C5-C6-O7 68°; C5-C6-O7-H26 -168°; C5-C6-C8-C9 -81°; C6-C8-C9-O10 -31°; C8-C9-O11-H27 175° | 0.51
- 3: C4-C5-C6-O7 -48°; C5-C6-O7-H26 -175°; C5-C6-C8-C9 -63°; C6-C8-C9-O10 -14°; C8-C9-O11-H27 177° | 0.53
- 4: C4-C5-C6-O7 172°; C5-C6-O7-H26 52°; C5-C6-C8-C9 53°; C6-C8-C9-O10 -140°; C8-C9-O11-H27 -1°; hydrogen bond O7-H···O17 1.86 Å; hydrogen bond O11-H···O7 1.79 Å | 0.78
- 5: C4-C5-C6-O7 -55°; C5-C6-O7-H26 25°; C5-C6-C8-C9 87°; C6-C8-C9-O10 -155°; C8-C9-O11-H27 -7°; hydrogen bond O7-H···N3 1.91 Å; hydrogen bond O11-H···O7 1.71 Å | 2.72